# Bond dissociation enthalpies (calculated, gas phase, 298.15 K, some bonds left out, ±0.5 kcal/mol)

## Cc1csc(C(N)=O)n1

bond: radicals formed | bond dissociation enthalpy (kcal/mol)
C-C: [CH3] + NC(=O)c1n[c]cs1 | 107.4
C-C: Cc1cs[c]n1 + N[C]=O | 102.8
C-N: Cc1csc([C]=O)n1 + [NH2] | 103.5
C-H: [CH2]c1csc(C(N)=O)n1 + [H] | 91.2
C-H: Cc1[c]sc(C(N)=O)n1 + [H] | 118.5
N-H: Cc1csc(C([NH])=O)n1 + [H] | 116.1

## C#CCCOOC(C)=O

C-C: [C]#C + [CH2]COOC(C)=O | 125.6
C-O: C#CC[CH2] + CC(=O)O[O] | 76.5
O-O: C#CCC[O] + CC([O])=O | 35.7
C-O: C#CCCO[O] + C[C]=O | 77.6
C-H: [C]#CCCOOC(C)=O + [H] | 133.4
C-H: C#C[CH]COOC(C)=O + [H] | 89.3
C-H: C#CCCOOC([CH2])=O + [H] | 98.9

## NC(=S)Nc1ccco1

C-N: [NH2] + S=[C]Nc1ccco1 | 92.9
C-N: N[C]=S + [NH]c1ccco1 | 66.3
C-N: [NH]C(N)=S + [c]1ccco1 | 101.5
N-H: [NH]C(=S)Nc1ccco1 + [H] | 96.4
N-H: NC(=S)[N]c1ccco1 + [H] | 80.8
C-H: NC(=S)Nc1[c]cco1 + [H] | 119.3
C-H: NC(=S)Nc1c[c]co1 + [H] | 119.4
C-H: NC(=S)Nc1cc[c]o1 + [H] | 118.9

## CCCC(=O)CCO

C-C: [CH3] + [CH2]CC(=O)CCO | 89.6
C-C: [CH2]C + [CH2]C(=O)CCO | 83.4
C-C: [CH2]CC + O=[C]CCO | 85.1
C-C: CCC[C]=O + [CH2]CO | 86.2
C-C: [CH2]C(=O)CCC + [CH2]O | 83.4
C-O: [CH2]CC(=O)CCC + [OH] | 96.3
C-H: [CH2]CCC(=O)CCO + [H] | 101.5
C-H: C[CH]CC(=O)CCO + [H] | 98.7
C-H: CC[CH]C(=O)CCO + [H] | 91.8
C-H: CCCC(=O)[CH]CO + [H] | 94.0
C-H: CCCC(=O)C[CH]O + [H] | 94.5
O-H: CCCC(=O)CC[O] + [H] | 107.7

## N#CC1CCCC(N)N1

C-C: [C]#N + NC1CCC[CH]N1 | 112.7
C-N: N#CC1CCC[CH]N1 + [NH2] | 84.5
C-H: N#C[C]1CCCC(N)N1 + [H] | 83.2
C-H: N#CC1[CH]CCC(N)N1 + [H] | 101.6
C-H: N#CC1C[CH]CC(N)N1 + [H] | 99.5
C-H: N#CC1CC[CH]C(N)N1 + [H] | 101.1
C-H: N#CC1CCC[C](N)N1 + [H] | 92.3
N-H: N#CC1CCCC([NH])N1 + [H] | 101.8
N-H: N#CC1CCCC(N)[N]1 + [H] | 97.5

## COCC=NCSC

C-O: [CH3] + CSCN=CC[O] | 83.8
C-O: C[O] + [CH2]C=NCSC | 72.6
C-C: [CH2]OC + [CH]=NCSC | 86.3
C-N: COCC=[N] + [CH2]SC | 67.4
C-S: [CH2]N=CCOC + C[S] | 61.3
C-S: COCC=NC[S] + [CH3] | 74.6
C-H: [CH2]OCC=NCSC + [H] | 96.4
C-H: CO[CH]C=NCSC + [H] | 81.8
C-H: COC[C]=NCSC + [H] | 97.4
C-H: COCC=N[CH]SC + [H] | 80.6
C-H: [CH2]SCN=CCOC + [H] | 94.6